## Effects of one substituent, calculated (isolated molecules, 298.15 K, ±0.02 eV)

### Bond dissociation enthalpy

substituent: molecule; product; bond dissociation enthalpy (eV)
- dimethylamino: CN(C)c1ccc2cccc(CO)c2c1; CN(C)c1c[c]c2cccc(CO)c2c1 + [H]; 4.887
- isopropyl: CC(C)c1ccc2cccc(CO)c2c1; CC(C)c1c[c]c2cccc(CO)c2c1 + [H]; 4.889
- aminomethyl: NCc1ccc2cccc(CO)c2c1; NCc1c[c]c2cccc(CO)c2c1 + [H]; 4.890
- methyl: Cc1ccc2cccc(CO)c2c1; Cc1c[c]c2cccc(CO)c2c1 + [H]; 4.893
- vinyl: C=Cc1ccc2cccc(CO)c2c1; C=Cc1c[c]c2cccc(CO)c2c1 + [H]; 4.896
- H: OCc1cccc2ccccc12; OCc1cccc2[c]cccc12 + [H]; 4.899
- methylthio: CSc1ccc2cccc(CO)c2c1; CSc1c[c]c2cccc(CO)c2c1 + [H]; 4.900
- formyl: O=Cc1ccc2cccc(CO)c2c1; O=Cc1c[c]c2cccc(CO)c2c1 + [H]; 4.903
- mercapto: OCc1cccc2ccc(S)cc12; OCc1cccc2[c]cc(S)cc12 + [H]; 4.904
- bromo: OCc1cccc2ccc(Br)cc12; OCc1cccc2[c]cc(Br)cc12 + [H]; 4.906
- ethynyl: C#Cc1ccc2cccc(CO)c2c1; C#Cc1c[c]c2cccc(CO)c2c1 + [H]; 4.908
- fluoro: OCc1cccc2ccc(F)cc12; OCc1cccc2[c]cc(F)cc12 + [H]; 4.918

- phenoxy: CC(=O)OOC(=O)COc1ccccc1; [CH2]C(=O)OOC(=O)COc1ccccc1 + [H]; 4.289
- 2-hydroxyethyl: CC(=O)OOC(=O)CCCO; [CH2]C(=O)OOC(=O)CCCO + [H]; 4.306
- trimethylsilyl: CC(=O)OOC(=O)C[Si](C)(C)C; [CH2]C(=O)OOC(=O)C[Si](C)(C)C + [H]; 4.307
- methylthio: CSCC(=O)OOC(C)=O; [CH2]C(=O)OOC(=O)CSC + [H]; 4.307
- isopropyl: CC(=O)OOC(=O)CC(C)C; [CH2]C(=O)OOC(=O)CC(C)C + [H]; 4.308
- acetyl: CC(=O)CC(=O)OOC(C)=O; [CH2]C(=O)OOC(=O)CC(C)=O + [H]; 4.310
- methylsulfinyl: CC(=O)OOC(=O)CS(C)=O; [CH2]C(=O)OOC(=O)CS(C)=O + [H]; 4.310
- mercapto: CC(=O)OOC(=O)CS; [CH2]C(=O)OOC(=O)CS + [H]; 4.310
- cyano: CC(=O)OOC(=O)CC#N; [CH2]C(=O)OOC(=O)CC#N + [H]; 4.310
- trifluoromethoxy: CC(=O)OOC(=O)COC(F)(F)F; [CH2]C(=O)OOC(=O)COC(F)(F)F + [H]; 4.312
- formyl: CC(=O)OOC(=O)CC=O; [CH2]C(=O)OOC(=O)CC=O + [H]; 4.319
- ethyl: CCCC(=O)OOC(C)=O; [CH2]C(=O)OOC(=O)CCC + [H]; 4.328

### Proton affinity

substituent: molecule; product; proton affinity (eV)
- H: CC(=N)c1ccc(C#N)cc1; CC(=[NH2+])c1ccc(C#N)cc1; 9.525
- ethynyl: C#CCC(=N)c1ccc(C#N)cc1; C#CCC(=[NH2+])c1ccc(C#N)cc1; 9.527
- chloromethyl: N#Cc1ccc(C(=N)CCCl)cc1; N#Cc1ccc(C(=[NH2+])CCCl)cc1; 9.534
- cyclobutyl: N#Cc1ccc(C(=N)CC2CCC2)cc1; N#Cc1ccc(C(=[NH2+])CC2CCC2)cc1; 9.705
- cyclopropyl: N#Cc1ccc(C(=N)CC2CC2)cc1; N#Cc1ccc(C(=[NH2+])CC2CC2)cc1; 9.730
- dimethylphosphino: CP(C)CC(=N)c1ccc(C#N)cc1; CP(C)CC(=[NH2+])c1ccc(C#N)cc1; 9.755
- 4-methylphenyl: Cc1ccc(CC(=N)c2ccc(C#N)cc2)cc1; Cc1ccc(CC(=[NH2+])c2ccc(C#N)cc2)cc1; 9.806